Geometry and vibrations, computed (gas phase, Å, at the energy minimum):

OCCc1cnncc1Cl, C6H7ClN2O

17
OCCc1cnncc1Cl C6H7ClN2O
O 0.1689 -1.3375 -1.9957
C 1.2929 -0.9819 -1.2058
H 0.4637 -2.0345 0.4517
N -2.5647 0.5112 0.6860
H 2.1162 -1.6833 -1.3614
H 1.6430 0.0241 -1.4510
C -1.0169 2.1484 1.1276
C 0.0547 1.2890 0.8872
H 0.3756 -1.1796 -2.9175
C 0.8529 -1.0373 0.2474
N -2.2836 1.7693 1.0314
Cl 1.6658 1.8946 1.0266
C -1.5686 -0.3335 0.4571
C -0.2050 -0.0208 0.5453
H 1.7196 -0.8717 0.8861
H -1.8679 -1.3343 0.1758
H -0.8465 3.1780 1.4094

Vibrational wavenumbers, cm⁻¹: 45, 86, 134, 165, 226, 248, 306, 346, 423, 454, 472, 544, 618, 737, 774, 831, 883, 924, 954, 971, 1023, 1067, 1101, 1118, 1173, 1194, 1246, 1262, 1302, 1313, 1342, 1384, 1448, 1473, 1484, 1530, 1574, 1618, 3018, 3056, 3071, 3119, 3190, 3200, 3862
Zero-point energy: 80.5 kcal/mol
Entropy at 298.15 K (vibrations below 60 cm^-1 counted as 60): 402.5 J/(mol K)
Rotational constants (GHz): 1.364, 1.086, 0.667

C=CC(=O)CCC(=O)[S@@](C)=O, C7H10O3S

21
C=CC(=O)CCC(=O)[S@@](C)=O C7H10O3S
C -0.6603 0.8310 2.5718
S 1.0380 -0.3176 -2.9727
H -2.1809 -0.6016 2.9025
C -1.6755 0.2888 3.2483
O 2.0692 -1.3226 -2.6196
H -1.7937 -0.7885 0.5398
H -0.1622 1.7248 2.9232
H -2.0287 0.7282 4.1693
H 1.0416 -1.5006 -0.4346
C -0.0304 -1.3616 -0.5665
C -0.7323 -0.9685 0.7179
C 1.6498 1.3046 -2.4807
H -0.4192 -2.3069 -0.9532
O -1.1745 0.4299 -1.7149
H -0.6606 -1.7715 1.4528
H 2.4582 1.5460 -3.1653
C -0.1248 0.2902 1.3040
H 2.0036 1.2480 -1.4541
O 0.7949 0.8580 0.7437
H 0.8341 2.0177 -2.5777
C -0.2464 -0.3276 -1.6343

Vibrational wavenumbers, cm⁻¹: 33, 47, 70, 94, 129, 159, 201, 214, 235, 251, 319, 327, 385, 415, 433, 520, 535, 583, 646, 684, 744, 765, 924, 959, 970, 977, 984, 999, 1002, 1025, 1069, 1122, 1192, 1224, 1254, 1307, 1329, 1382, 1401, 1450, 1453, 1458, 1462, 1470, 1668, 1735, 1784, 3051, 3052, 3058, 3100, 3117, 3160, 3164, 3168, 3190, 3251
Zero-point energy: 101.1 kcal/mol
Entropy at 298.15 K (vibrations below 60 cm^-1 counted as 60): 466.5 J/(mol K)
Rotational constants (GHz): 2.174, 0.502, 0.484

CC(=O)[C@@H]1CCC[C@@H](C(=O)O)[C@@H]1Cc1ccnnc1Br, C14H17BrN2O3

37
CC(=O)[C@@H]1CCC[C@@H](C(=O)O)[C@@H]1Cc1ccnnc1Br C14H17BrN2O3
H 2.1187 0.2991 1.0041
Br -2.3798 2.9350 -0.0201
H 0.9835 -1.3001 2.8308
H -0.8471 -2.4029 0.6448
H 0.7956 -2.9957 2.4166
C -2.0557 2.0073 -1.6399
H -1.7743 1.7232 3.4808
H 1.6349 -2.5832 0.1430
H -1.6757 -0.1356 0.4102
H 0.1704 0.2149 -3.3623
C -0.6894 -0.2725 0.8652
C -1.8226 0.8015 -3.9535
C -0.8280 1.3680 -1.8583
O 4.0294 -0.3128 -0.4513
O 0.3770 1.4196 2.1990
H 1.2268 1.4615 -1.4497
C -0.6007 0.7264 2.0102
C -0.7355 0.7414 -3.0891
N -2.9599 1.4270 -3.6646
C 0.3774 -0.0959 -0.2227
C 1.7827 -0.4390 0.2770
O 2.4822 -0.6362 -2.0330
C 1.8188 -1.8368 0.9226
C 0.7615 -1.9852 2.0083
N -3.0699 2.0396 -2.4857
H -2.7196 0.6262 2.4352
H 4.5878 -0.3912 -1.2352
C -1.7758 0.7722 2.9567
H 0.1471 -0.8332 -0.9995
C 0.3103 1.2933 -0.8851
C 2.7589 -0.4620 -0.8710
H -1.3917 -1.8302 2.2098
H 0.2376 2.0711 -0.1300
H 2.8148 -2.0230 1.3233
H -1.6688 -0.0268 3.6923
H -1.7965 0.3299 -4.9258
C -0.6246 -1.6948 1.4470

Vibrational wavenumbers, cm⁻¹: 22, 45, 50, 57, 71, 82, 99, 105, 124, 128, 165, 201, 226, 252, 274, 295, 305, 319, 351, 396, 405, 428, 441, 478, 501, 513, 567, 598, 610, 621, 644, 692, 708, 754, 765, 780, 846, 856, 872, 882, 890, 901, 938, 971, 993, 1002, 1007, 1022, 1044, 1064, 1081, 1090, 1108, 1118, 1126, 1136, 1165, 1169, 1176, 1195, 1222, 1238, 1268, 1269, 1286, 1304, 1326, 1343, 1357, 1366, 1378, 1382, 1385, 1391, 1398, 1411, 1432, 1451, 1471, 1485, 1495, 1497, 1500, 1508, 1576, 1612, 1761, 1795, 3016, 3018, 3026, 3033, 3038, 3045, 3076, 3085, 3089, 3092, 3106, 3121, 3143, 3161, 3180, 3201, 3766
Zero-point energy: 187.0 kcal/mol
Entropy at 298.15 K (vibrations below 60 cm^-1 counted as 60): 600.1 J/(mol K)
Rotational constants (GHz): 0.378, 0.220, 0.166

CC(=O)[C@@H]1CCC[C@@H](C(=O)O)[C@H]1Cc1ccnnc1Br, C14H17BrN2O3

37
CC(=O)[C@@H]1CCC[C@@H](C(=O)O)[C@H]1Cc1ccnnc1Br C14H17BrN2O3
H 1.5816 -0.4134 -1.5852
C 1.0672 1.0317 2.2970
C 1.1902 1.0503 0.7703
O 3.1439 1.8189 -0.3510
C 3.4475 -0.2400 0.7908
H 1.6531 1.8494 2.7207
C -2.2959 -1.4478 -3.4699
H -0.4638 1.1071 3.8153
O -3.1671 1.1747 0.3993
N -2.1386 -2.7643 -3.4032
H -3.1445 -1.1192 -4.0532
C -1.8725 1.1958 0.0205
H -3.5795 1.9508 -0.0008
C 2.6426 0.9533 0.3339
C -0.3816 -1.0145 -2.1104
H 0.4353 0.9081 -1.7779
H 4.3669 -0.2926 0.2159
H -0.7960 2.1030 2.4104
H -1.6557 -0.8661 0.2188
H 0.8305 2.0074 0.3889
H -1.6194 0.5298 -2.9291
H 3.6956 -0.1235 1.8465
C 0.5552 -0.0996 -1.3849
H -2.2515 0.0642 2.4300
H 1.4833 0.0985 2.6876
Br 1.1476 -3.2644 -1.1996
C -0.2815 -2.4153 -2.1081
H 0.6995 -1.0262 0.5422
O -1.4336 2.0626 -0.6933
H -0.8173 -0.9513 2.4715
C -1.1201 0.0138 0.5874
N -1.1035 -3.2498 -2.7120
H 2.8859 -1.1685 0.6872
C -1.4488 -0.5349 -2.8455
C -1.2097 0.0065 2.1212
C -0.3904 1.1377 2.7281
C 0.3453 -0.0720 0.1408

Vibrational wavenumbers, cm⁻¹: 19, 28, 38, 52, 58, 70, 99, 113, 120, 139, 150, 204, 244, 246, 273, 275, 312, 326, 351, 395, 418, 432, 440, 490, 513, 541, 552, 579, 594, 604, 634, 671, 705, 738, 769, 793, 821, 853, 868, 878, 882, 907, 933, 960, 991, 998, 1016, 1037, 1040, 1064, 1088, 1093, 1106, 1119, 1127, 1139, 1157, 1182, 1196, 1223, 1233, 1256, 1270, 1273, 1294, 1308, 1325, 1334, 1352, 1364, 1377, 1386, 1388, 1391, 1394, 1399, 1432, 1444, 1473, 1485, 1486, 1494, 1497, 1507, 1580, 1612, 1763, 1801, 3022, 3026, 3031, 3036, 3044, 3046, 3053, 3070, 3083, 3088, 3114, 3114, 3121, 3160, 3190, 3204, 3766
Zero-point energy: 186.9 kcal/mol
Entropy at 298.15 K (vibrations below 60 cm^-1 counted as 60): 602.3 J/(mol K)
Rotational constants (GHz): 0.342, 0.239, 0.175

N#C[C@@H]1CCC(=O)[C@H]([N+](=O)[O-])C1, C7H8N2O3

20
N#C[C@@H]1CCC(=O)[C@H]([N+](=O)[O-])C1 C7H8N2O3
O 0.7324 -0.0644 2.5799
C -0.6759 -0.7819 0.7743
H -1.7086 -0.4336 0.7887
H -1.1480 0.8262 -1.3810
C 0.2946 1.5585 0.8625
C -0.1656 -0.9511 -0.6508
H -0.8063 -1.6425 -1.1953
N -0.6845 -2.0762 1.5189
C 0.7697 1.3955 -0.5826
C 0.1854 0.2185 1.5466
H 0.8367 -1.3764 -0.6273
H 1.7915 1.0126 -0.5965
O 0.1954 -2.8795 1.2638
H 0.7784 2.3615 -1.0840
N 0.7035 0.1540 -3.8111
H 0.9719 2.1825 1.4400
O -1.5645 -2.2152 2.3509
H -0.6950 2.0243 0.8707
C -0.1340 0.4177 -1.3421
C 0.3229 0.2696 -2.7256

Vibrational wavenumbers, cm⁻¹: 45, 81, 94, 122, 166, 188, 260, 293, 308, 378, 437, 464, 509, 540, 578, 657, 710, 760, 784, 860, 887, 927, 966, 1001, 1046, 1075, 1105, 1124, 1140, 1173, 1243, 1272, 1288, 1318, 1337, 1350, 1363, 1375, 1400, 1409, 1478, 1499, 1513, 1627, 1802, 2296, 3036, 3038, 3060, 3076, 3093, 3116, 3132, 3133
Zero-point energy: 95.7 kcal/mol
Entropy at 298.15 K (vibrations below 60 cm^-1 counted as 60): 430.9 J/(mol K)
Rotational constants (GHz): 1.634, 0.646, 0.512

O/N=C/CNc1ccc2c(c1)CCCC2, C12H16N2O

31
O/N=C/CNc1ccc2c(c1)CCCC2 C12H16N2O
H -1.1991 -6.0263 3.0118
H -1.6336 0.1584 0.2855
H -1.7993 -1.3017 2.0879
H -0.0564 -3.0543 0.9944
C -0.6657 2.4324 -0.7027
H -2.7002 -1.9313 0.7215
H 2.8645 2.5508 -0.7162
H 0.7822 2.9980 -2.8880
H 2.8359 1.8165 -2.3043
C -2.2017 -3.3675 2.1816
C 0.0811 1.1288 -0.5420
C -0.5988 0.0296 -0.0049
H 1.8623 -2.2852 -0.1485
H -1.3295 2.3500 -1.5691
O -1.8884 -5.3609 3.0601
C 1.3614 -1.3310 -0.2524
C 1.4115 1.0019 -0.9359
H -0.3192 4.5043 -1.1768
H -3.1495 -3.4011 2.7120
N -0.6468 -2.3194 0.6403
C 2.0301 -0.2441 -0.7789
N -1.3838 -4.3373 2.2489
C -1.8609 -2.1494 1.3896
H 3.0641 -0.3583 -1.0815
C 0.2618 3.6230 -0.9032
C 2.1953 2.1663 -1.4928
C 1.2971 3.2988 -1.9712
H 1.8982 4.1761 -2.2117
H -1.3097 2.5871 0.1649
C 0.0226 -1.2072 0.1466
H 0.7746 3.8531 0.0349

Vibrational wavenumbers, cm⁻¹: 31, 65, 75, 99, 137, 164, 183, 217, 287, 293, 304, 337, 366, 392, 434, 442, 451, 464, 533, 565, 575, 615, 674, 713, 746, 790, 816, 836, 859, 884, 895, 924, 949, 963, 966, 978, 1013, 1024, 1044, 1088, 1106, 1144, 1158, 1170, 1184, 1206, 1231, 1253, 1265, 1279, 1282, 1295, 1315, 1356, 1368, 1375, 1380, 1385, 1392, 1441, 1464, 1481, 1488, 1496, 1506, 1510, 1524, 1559, 1632, 1668, 1715, 2958, 3010, 3015, 3019, 3023, 3028, 3064, 3066, 3082, 3084, 3133, 3160, 3174, 3179, 3600, 3848
Zero-point energy: 166.2 kcal/mol
Entropy at 298.15 K (vibrations below 60 cm^-1 counted as 60): 488.5 J/(mol K)
Rotational constants (GHz): 1.934, 0.228, 0.207